Calculated bond dissociation enthalpy by substituent (isolated molecules, 298.15 K, machine-learned potential, ±1.9 kJ/mol):

substituent,molecule,product,bond dissociation enthalpy (kJ/mol)
H,CCB(O)O,C[CH]B(O)O + [H],391.8
acetoxy,CC(=O)OCCB(O)O,CC(=O)OC[CH]B(O)O + [H],396.9
methoxymethyl,COCCCB(O)O,COCC[CH]B(O)O + [H],398.5
fluoromethyl,OB(O)CCCF,OB(O)[CH]CCF + [H],398.9
fluoro,OB(O)CCF,OB(O)[CH]CF + [H],399.3
cyano,N#CCCB(O)O,N#CC[CH]B(O)O + [H],400.4
nitro,O=[N+]([O-])CCB(O)O,O=[N+]([O-])C[CH]B(O)O + [H],405.9

substituent,molecule,product,bond dissociation enthalpy (kJ/mol)
trimethylsilyl,COC(C[Si](C)(C)C)(OC)N(C)C,[CH3] + COC([O])(C[Si](C)(C)C)N(C)C,328.2
cyclobutyl,COC(CC1CCC1)(OC)N(C)C,[CH3] + COC([O])(CC1CCC1)N(C)C,329.6
vinyl,C=CCC(OC)(OC)N(C)C,C=CCC([O])(OC)N(C)C + [CH3],331.5
nitro,COC(C[N+](=O)[O-])(OC)N(C)C,[CH3] + COC([O])(C[N+](=O)[O-])N(C)C,331.6
trifluoromethoxy,COC(COC(F)(F)F)(OC)N(C)C,[CH3] + COC([O])(COC(F)(F)F)N(C)C,337.7
H,COC(C)(OC)N(C)C,[CH3] + COC(C)([O])N(C)C,339.4

substituent,molecule,product,bond dissociation enthalpy (kJ/mol)
carbamoyl,NCc1ccc(C(N)=O)s1,NCc1c[c]c(C(N)=O)s1 + [H],479.4
ethyl,CCc1ccc(CN)s1,CCc1[c]cc(CN)s1 + [H],481.2
aminomethyl,NCc1ccc(CN)s1,NCc1[c]cc(CN)s1 + [H],481.2
benzyl,NCc1ccc(Cc2ccccc2)s1,NCc1c[c]c(Cc2ccccc2)s1 + [H],481.4
vinyl,C=Cc1ccc(CN)s1,C=Cc1[c]cc(CN)s1 + [H],482.6
trifluoromethyl,NCc1ccc(C(F)(F)F)s1,NCc1c[c]c(C(F)(F)F)s1 + [H],488.4
chloro,NCc1ccc(Cl)s1,NCc1c[c]c(Cl)s1 + [H],488.9
fluoro,NCc1ccc(F)s1,NCc1c[c]c(F)s1 + [H],491.6